Conformers (calculated, isolated molecules, atoms numbered as in the SMILES, hydrogens last, from a machine-learned potential, ±0.4 kJ/mol)

**CC(=O)NCOC(=O)OCP(C)C**

| conformer | shape | ΔE (kJ/mol) |
| --- | --- | --- |
| 1 | C1-C2-N4-C5 -171°; C2-N4-C5-O6 87°; N4-C5-O6-C7 67°; C5-O6-C7-O8 1°; O6-C7-O9-C10 175° | 0.0 |
| 2 | C1-C2-N4-C5 170°; C2-N4-C5-O6 -89°; N4-C5-O6-C7 -67°; C5-O6-C7-O8 0°; O6-C7-O9-C10 -174° | 6.8 |
| 3 | C1-C2-N4-C5 174°; C2-N4-C5-O6 -90°; N4-C5-O6-C7 -68°; C5-O6-C7-O8 0°; O6-C7-O9-C10 0° | 11.9 |
| 4 | C1-C2-N4-C5 -14°; C2-N4-C5-O6 -74°; N4-C5-O6-C7 -71°; C5-O6-C7-O8 -2°; O6-C7-O9-C10 180° | 16.0 |
| 5 | C1-C2-N4-C5 13°; C2-N4-C5-O6 76°; N4-C5-O6-C7 -177°; C5-O6-C7-O8 0°; O6-C7-O9-C10 -176° | 16.6 |

**C#C[C@H]1CCC[C@H]1NC[C@H]1CCN[C@H]2S[C@H](NO)[C@H](Br)C[C@]12OC**

| conformer | shape | ΔE (kJ/mol) |
| --- | --- | --- |
| 1 | C6-C7-N8-C9 178°; C7-N8-C9-C10 -179°; N8-C9-C10-C11 -55°; S15-C16-N17-O18 75°; C16-N17-O18-H46 -102°; C9 on C10 equatorial; S15 on C14 equatorial; C21 on C22 equatorial; O23 on C22 axial; N13 on C14 equatorial; N17 on C16 axial; Br20 on C19 equatorial; O23 on C22 axial; C10 on C22 equatorial; hydrogen bond N8-H···O23 2.20 Å | 0.0 |
| 2 | C6-C7-N8-C9 180°; C7-N8-C9-C10 175°; N8-C9-C10-C11 59°; S15-C16-N17-O18 75°; C16-N17-O18-H46 -100°; C9 on C10 equatorial; S15 on C14 equatorial; C21 on C22 equatorial; O23 on C22 axial; N13 on C14 equatorial; N17 on C16 axial; Br20 on C19 equatorial; O23 on C22 axial; C10 on C22 equatorial | 5.2 |
| 3 | C6-C7-N8-C9 178°; C7-N8-C9-C10 171°; N8-C9-C10-C11 -62°; S15-C16-N17-O18 -59°; C16-N17-O18-H46 -128°; C9 on C10 equatorial; S15 on C14 equatorial; C21 on C22 equatorial; O23 on C22 axial; N13 on C14 equatorial; N17 on C16 axial; Br20 on C19 equatorial; O23 on C22 axial; C10 on C22 equatorial | 19.6 |
| 4 | C6-C7-N8-C9 172°; C7-N8-C9-C10 74°; N8-C9-C10-C11 -86°; S15-C16-N17-O18 -69°; C16-N17-O18-H46 -121°; C9 on C10 equatorial; S15 on C14 equatorial; C21 on C22 equatorial; O23 on C22 axial; N13 on C14 equatorial; N17 on C16 axial; Br20 on C19 equatorial; O23 on C22 axial; C10 on C22 equatorial | 21.3 |
| 5 | C6-C7-N8-C9 -98°; C7-N8-C9-C10 78°; N8-C9-C10-C11 60°; S15-C16-N17-O18 178°; C16-N17-O18-H46 -123° | 39.0 |

**C#C[C@H]1CCC[C@H]1NC[C@H]1CCN[C@@H]2S[C@@H](NO)[C@@H](Br)C[C@]12OC**

| conformer | shape | ΔE (kJ/mol) |
| --- | --- | --- |
| 1 | C6-C7-N8-C9 -59°; C7-N8-C9-C10 -179°; N8-C9-C10-C11 73°; S15-C16-N17-O18 -71°; C16-N17-O18-H46 -119°; hydrogen bond N17-H···O23 2.09 Å | 0.0 |
| 2 | C6-C7-N8-C9 -61°; C7-N8-C9-C10 -169°; N8-C9-C10-C11 166°; S15-C16-N17-O18 -74°; C16-N17-O18-H46 -119°; hydrogen bond N8-H···O23 2.21 Å; hydrogen bond N17-H···O23 2.14 Å | 3.1 |
| 3 | C6-C7-N8-C9 -59°; C7-N8-C9-C10 -179°; N8-C9-C10-C11 57°; S15-C16-N17-O18 -59°; C16-N17-O18-H46 -121°; hydrogen bond N17-H···O23 2.07 Å | 7.8 |
| 4 | C6-C7-N8-C9 -61°; C7-N8-C9-C10 -164°; N8-C9-C10-C11 -58°; S15-C16-N17-O18 -127°; C16-N17-O18-H46 -102° | 8.5 |
| 5 | C6-C7-N8-C9 70°; C7-N8-C9-C10 -163°; N8-C9-C10-C11 71°; S15-C16-N17-O18 -70°; C16-N17-O18-H46 -120°; hydrogen bond N17-H···O23 2.09 Å | 13.7 |

**C#C[C@H]1CCC[C@@H]1NC[C@H]1CCN[C@H]2S[C@@H](NO)[C@H](Br)C[C@@]12OC**

| conformer | shape | ΔE (kJ/mol) |
| --- | --- | --- |
| 1 | C6-C7-N8-C9 72°; C7-N8-C9-C10 68°; N8-C9-C10-C11 69°; S15-C16-N17-O18 64°; C16-N17-O18-H46 113° | 0.0 |
| 2 | C6-C7-N8-C9 72°; C7-N8-C9-C10 177°; N8-C9-C10-C11 168°; S15-C16-N17-O18 77°; C16-N17-O18-H46 -109°; hydrogen bond N8-H···O23 2.12 Å | 0.8 |
| 3 | C6-C7-N8-C9 176°; C7-N8-C9-C10 -109°; N8-C9-C10-C11 61°; S15-C16-N17-O18 77°; C16-N17-O18-H46 -111° | 6.2 |
| 4 | C6-C7-N8-C9 72°; C7-N8-C9-C10 -178°; N8-C9-C10-C11 68°; S15-C16-N17-O18 -139°; C16-N17-O18-H46 -102° | 14.9 |
| 5 | C6-C7-N8-C9 165°; C7-N8-C9-C10 160°; N8-C9-C10-C11 -54°; S15-C16-N17-O18 60°; C16-N17-O18-H46 -50° | 22.2 |

**COC/C=C/C(C)C**

| conformer | shape | ΔE (kJ/mol) |
| --- | --- | --- |
| 1 | C1-O2-C3-C4 71°; O2-C3-C4-C5 -121°; C4-C5-C6-C7 -119° | 0.0 |
| 2 | C1-O2-C3-C4 70°; O2-C3-C4-C5 -120°; C4-C5-C6-C7 2° | 1.1 |
| 3 | C1-O2-C3-C4 178°; O2-C3-C4-C5 124°; C4-C5-C6-C7 -118° | 1.3 |
| 4 | C1-O2-C3-C4 180°; O2-C3-C4-C5 0°; C4-C5-C6-C7 -118° | 1.6 |
| 5 | C1-O2-C3-C4 -177°; O2-C3-C4-C5 -121°; C4-C5-C6-C7 2° | 2.4 |

**COC/C=C\C(C)C**

| conformer | shape | ΔE (kJ/mol) |
| --- | --- | --- |
| 1 | C1-O2-C3-C4 70°; O2-C3-C4-C5 -117°; C4-C5-C6-C7 -116° | 0.0 |
| 2 | C1-O2-C3-C4 -176°; O2-C3-C4-C5 -128°; C4-C5-C6-C7 -119° | 1.8 |
| 3 | C1-O2-C3-C4 175°; O2-C3-C4-C5 99°; C4-C5-C6-C7 121° | 2.9 |
| 4 | C1-O2-C3-C4 66°; O2-C3-C4-C5 60°; C4-C5-C6-C7 -107° | 3.1 |